Computed conformers (gas phase, atoms numbered as in the SMILES, hydrogens last, ±0.1 kcal/mol):

NNc1cn[nH]c1CC(=O)c1noc2c1CCCC2:

| conformer | shape | energy above the lowest (kcal/mol) |
| --- | --- | --- |
| 1 | H20-N1-N2-C3 -32°; N1-N2-C3-C4 99°; N6-C7-C8-C9 -86°; C7-C8-C9-O10 -100°; C8-C9-C11-N12 4° | 0.00 |
| 2 | H20-N1-N2-C3 -83°; N1-N2-C3-C4 18°; N6-C7-C8-C9 -96°; C7-C8-C9-O10 -96°; C8-C9-C11-N12 5° | 1.29 |
| 3 | H20-N1-N2-C3 35°; N1-N2-C3-C4 15°; N6-C7-C8-C9 -91°; C7-C8-C9-O10 -98°; C8-C9-C11-N12 1° | 1.33 |
| 4 | H20-N1-N2-C3 -90°; N1-N2-C3-C4 57°; N6-C7-C8-C9 90°; C7-C8-C9-O10 102°; C8-C9-C11-N12 -5° | 1.81 |

N=C(CC(N)=O)OCBr:

| conformer | shape | energy above the lowest (kcal/mol) |
| --- | --- | --- |
| 1 | N1-C2-C3-C4 -98°; C2-C3-C4-N5 -41°; C3-C4-N5-H13 177°; N1-C2-O7-C8 6°; C2-O7-C8-Br9 86° | 0.00 |
| 2 | N1-C2-C3-C4 6°; C2-C3-C4-N5 -8°; C3-C4-N5-H13 178°; N1-C2-O7-C8 8°; C2-O7-C8-Br9 -77°; hydrogen bond N5-H···N1 1.97 Å | 1.36 |
| 3 | N1-C2-C3-C4 -23°; C2-C3-C4-N5 -135°; C3-C4-N5-H13 -179°; N1-C2-O7-C8 -1°; C2-O7-C8-Br9 -179°; hydrogen bond N1-H···O6 2.10 Å | 2.15 |

16
N=C(CC(N)=O)OCBr conformer 1, 0.00 kcal/mol
N -0.204 1.226 1.493
C 0.040 0.155 0.874
C 1.358 -0.417 0.450
C 1.731 -0.133 -1.005
N 0.728 -0.229 -1.907
O 2.878 0.128 -1.307
O -0.982 -0.664 0.470
C -2.279 -0.189 0.669
Br -2.847 0.923 -0.829
H 0.657 1.711 1.719
H 2.158 -0.005 1.058
H 1.338 -1.499 0.583
H 0.939 -0.010 -2.863
H -0.225 -0.383 -1.631
H -2.353 0.432 1.552
H -2.939 -1.046 0.675

16
N=C(CC(N)=O)OCBr conformer 2, 1.36 kcal/mol
N -1.195 0.328 0.214
C -0.123 -0.313 0.025
C 1.201 0.290 -0.341
C 1.403 1.799 -0.403
N 0.320 2.588 -0.281
O 2.532 2.219 -0.585
O 0.046 -1.673 0.108
C -1.080 -2.465 0.271
Br -1.767 -2.448 2.102
H -1.978 -0.249 0.502
H 1.488 -0.102 -1.318
H 1.948 -0.094 0.353
H 0.467 3.580 -0.296
H -0.576 2.179 -0.064
H -0.784 -3.486 0.078
H -1.903 -2.151 -0.365

16
N=C(CC(N)=O)OCBr conformer 3, 2.15 kcal/mol
N 1.630 0.148 -0.383
C 0.374 0.226 -0.467
C -0.661 0.414 0.615
C -0.188 -0.027 1.984
N -1.078 -0.766 2.687
O 0.901 0.282 2.431
O -0.258 0.166 -1.669
C 0.618 0.046 -2.768
Br -0.474 0.026 -4.352
H 1.908 0.229 0.593
H -0.893 1.479 0.675
H -1.573 -0.097 0.313
H -0.818 -1.076 3.606
H -1.951 -1.059 2.297
H 1.172 -0.885 -2.731
H 1.290 0.895 -2.832